**Bonds broken and formed, calculated (isolated molecules, 298.15 K, bond dissociation enthalpies in kJ/mol, ±3 kJ/mol)**

CC(C)(C)c1cccc(OCC(N)=O)c1 + O (water) -> NC(=O)COO + CC(C)(C)c1ccccc1 (tert-butylbenzene)
Broken: O-C in CC(C)(C)c1cccc(OCC(N)=O)c1 423.7, O-H in O (water) 496.4
Formed: O-O in NC(=O)COO 182.0, C-H in CC(C)(C)c1ccccc1 (tert-butylbenzene) 469.8
ΔH = 920.1 - 651.8 = 268.3 kJ/mol